Electron affinities of radicals, calculated (isolated molecules, 298.15 K, from a machine-learned potential, ±0.5 kcal/mol)

| radical | anion | electron affinity (kcal/mol) |
| --- | --- | --- |
| C=Cc1nccnc1NC(=O)C1CC2[N]CCCC2S1 | C=Cc1nccnc1NC(=O)C1CC2[N-]CCCC2S1 | 32.9 |
| C=Cc1nccnc1NC(=O)[C]1CC2NCCCC2S1 | C=Cc1nccnc1NC(=O)[C-]1CC2NCCCC2S1 | 44.3 |
| [O]c1ccc(Cl)o1 | [O-]c1ccc(Cl)o1 | 46.2 |
| C=C[C](CC(S)C=C)C(=O)O | C=C[C-](CC(S)C=C)C(=O)O | 47.2 |
| [O]CCC1CCC1F | [O-]CCC1CCC1F | 49.3 |
| CC#CCC([NH])(C#N)CCl | CC#CCC([NH-])(C#N)CCl | 50.9 |
| [O]Cc1ccc2ccc(C3CC3)nc2c1 | [O-]Cc1ccc2ccc(C3CC3)nc2c1 | 52.7 |
| C=CC([S])CC(C=C)C(=O)O | C=CC([S-])CC(C=C)C(=O)O | 59.1 |
| CNC(=O)c1cccc([S])c1 | CNC(=O)c1cccc([S-])c1 | 60.6 |
| C[C](C#N)C=O | C[C-](C#N)C=O | 63.3 |
| C[N]C(=O)c1cccc(S)c1 | C[N-]C(=O)c1cccc(S)c1 | 69.1 |
| C=Cc1nccnc1[N]C(=O)C1CC2NCCCC2S1 | C=Cc1nccnc1[N-]C(=O)C1CC2NCCCC2S1 | 77.3 |
| [C]#Cc1cnccc1C=C | [C-]#Cc1cnccc1C=C | 80.4 |
| C=CC(S)CC(C=C)C([O])=O | C=CC(S)CC(C=C)C(=O)[O-] | 87.1 |